## Calculated bonds broken and formed (isolated molecules, 298.15 K, bond dissociation enthalpies in kJ/mol, ±2 kJ/mol)

C=CC=C(CF)C(=O)O + ClCl → FCCl + C=CC=C(Cl)C(=O)O
Broken: C-C in C=CC=C(CF)C(=O)O 428.3, Cl-Cl in ClCl 242.0
Formed: C-Cl in FCCl 355.1, C-Cl in C=CC=C(Cl)C(=O)O 395.7
ΔH = 670.3 - 750.8 = -80.5 kJ/mol